# Tautomers, calculated (isolated molecules, 298.15 K, ±2 kJ/mol)

tautomer A: tautomer B; ΔH (A to B) (kJ/mol); ΔG (A to B) (kJ/mol); B at equilibrium (%)
- CN(CC(N)=O)C(=O)CC(N)=O: CN(CC(N)=O)C(=O)CC(=N)O; 57.1; 56.4; <1
- CN(CC(N)=O)C(=O)CC(N)=O: CN(CC(=N)O)C(O)=CC(N)=O; 82.4; 84.0; <1
- CN(CC(N)=O)C(=O)CC(N)=O: CN(CC(=N)O)C(=O)CC(=N)O; 110.6; 112.1; <1
- CN(CC(N)=O)C(=O)CC(N)=O: CN(CC(N)=O)C(=O)C=C(N)O; 26.8; 28.1; <1
- O=C(O)C1COC(C2CC2)C1: OC(O)=C1COC(C2CC2)C1; 105.0; 100.6; <1
- C=CC(NC=Cc1ccc(N)cc1)NC(C)=O: C=CC(NC=Cc1ccc(N)cc1)NC(=C)O; 106.9; 111.2; <1
- C=CC(NC=Cc1ccc(N)cc1)NC(C)=O: C=CC(N=CCc1ccc(N)cc1)N=C(C)O; 40.1; 43.5; <1
- C=CC(NC=Cc1ccc(N)cc1)NC(C)=O: C=CC(N=CCc1ccc(N)cc1)NC(C)=O; -4.8; -5.5; 90
- C=CC(NC=Cc1ccc(N)cc1)NC(C)=O: C=CC(N=CCc1ccc(N)cc1)NC(=C)O; 98.9; 101.4; <1
- C=CCOCOC(C)=O: C=CCOCOC(=C)O; 105.0; 110.1; <1
- O=C(O)c1cc(C(F)(F)F)[nH]n1: O=C(O)c1cc(C(F)(F)F)n[nH]1; -13.7; -13.9; >99
- O=C(O)c1cc(C(F)(F)F)[nH]n1: OC(O)=C1C=C(C(F)(F)F)N=N1; 114.4; 115.1; <1
- O=C(O)c1cc(C(F)(F)F)[nH]n1: O=C(O)C1C=C(C(F)(F)F)N=N1; 129.4; 127.1; <1
- CC(=O)c1cccc2ccc(S(C)(=O)=O)cc12: C=C(O)c1cccc2ccc(S(C)(=O)=O)cc12; 44.9; 46.3; <1